# Calculated bond lengths and angles of N#CC[C@H]1C=C(c2ccc([N+](=O)[O-])cc2)C1 (gas phase, atoms numbered as in the SMILES, hydrogens last)

bond: length (Å)
- N1#C2: 1.156
- C2-C3: 1.463
- C3-C4: 1.525
- C4-C5: 1.512
- C5=C6: 1.347
- C6-C7: 1.455
- C7:C8: 1.397
- C8:C9: 1.388
- C9:C10: 1.385
- C10-N11: 1.467
- N11=O12: 1.222
- N11-O13: 1.222
- C10:C14: 1.389
- C14:C15: 1.384
- C6-C16: 1.516
- C16-C4: 1.562
- C15:C7: 1.401
- C3-H17: 1.090
- C3-H18: 1.091
- C4-H19: 1.091
- C5-H20: 1.081
- C8-H21: 1.081
- C9-H22: 1.078
- C14-H23: 1.078
- C15-H24: 1.081
- C16-H25: 1.091
- C16-H26: 1.090

angle: value (degrees)
- N1-C2-C3: 177.7
- C2-C3-C4: 111.1
- C3-C4-C5: 116.2
- C3-C4-C16: 115.0
- C5-C4-C16: 86.2
- C4-C5-C6: 94.0
- C5-C6-C7: 134.9
- C5-C6-C16: 94.2
- C7-C6-C16: 131.0
- C6-C7-C8: 119.9
- C6-C7-C15: 120.9
- C8-C7-C15: 119.2
- C7-C8-C9: 120.8
- C8-C9-C10: 118.4